Distorted molecules, computed positions (Å) and forces (kJ/mol/Å, ±0.9). Atoms in the order of the SMILES, hydrogens last

CN(C)CN(C)N=O

Energy above the relaxed shape: 28.8 kJ/mol

19
positions, forces
C 1.220 0.656 -1.110 -149.5 -128.9 101.8
N 0.838 -0.442 -0.194 9.9 26.6 -11.3
C 1.496 -1.708 -0.543 -16.2 207.1 -153.0
C -0.580 -0.620 -0.185 -159.2 110.8 -92.7
N -1.307 0.526 0.446 187.1 -218.1 -4.6
C -1.057 0.836 1.843 33.2 20.5 -35.0
N -2.015 1.288 -0.332 -27.0 57.0 12.4
O -2.487 2.258 0.262 -28.7 24.6 -25.8
H 0.949 0.426 -2.126 -13.3 -8.3 -64.9
H 2.249 0.775 -1.018 168.6 47.2 1.9
H 0.679 1.518 -0.773 -0.9 61.0 -6.3
H 1.218 -2.441 0.136 -54.8 -138.9 106.0
H 2.558 -1.543 -0.470 37.6 -9.7 -14.1
H 1.214 -1.970 -1.584 29.9 -31.1 36.8
H -0.819 -1.513 0.358 -12.8 -41.8 35.3
H -1.079 -0.687 -1.206 67.3 -1.0 79.0
H -0.620 1.839 1.898 -5.7 -20.5 18.9
H -0.376 0.083 2.268 -32.6 34.5 -33.2
H -2.010 0.843 2.336 -32.8 8.8 48.9

Bond to hydrogen, length, relaxed length, force on H away from its neighbour:
C1–H9 1.076 1.100 66.4
C1–H10 1.040 1.088 172.4
C1–H11 1.072 1.088 47.5
C3–H12 1.037 1.090 182.3
C3–H13 1.077 1.088 34.6
C3–H14 1.110 1.100 -34.8
C4–H15 1.072 1.091 55.5
C4–H16 1.138 1.098 -100.3
C6–H17 1.095 1.089 -20.1
C6–H18 1.101 1.084 -56.6
C6–H19 1.073 1.088 51.7

C/N=C(/C[C@H]1CO1)C(F)F

Energy above the relaxed shape: 469.8 kJ/mol

19
positions, forces
C -0.680 -1.184 2.045 230.9 -118.2 286.1
N -0.417 0.096 1.393 -160.3 -17.3 -450.9
C -0.624 0.145 0.014 -220.2 -1138.1 906.3
C -0.386 1.177 -0.675 201.9 1336.1 -335.9
C 1.063 1.215 -1.279 -452.9 228.0 -189.9
C 2.158 0.862 -0.530 -191.2 -253.5 404.1
O 1.457 -0.154 -1.341 222.1 93.2 -142.8
C -1.131 -1.244 -0.720 849.6 633.0 -284.7
F -2.179 -1.515 -0.191 -619.5 -282.0 142.4
F -1.163 -0.773 -2.136 -103.7 -159.9 203.1
H 0.124 -1.221 2.932 -168.8 11.5 -158.2
H -0.444 -2.131 1.528 -12.4 53.2 -44.1
H -1.646 -1.401 2.574 49.6 101.6 -76.4
H -1.017 1.559 -1.501 -16.1 -106.1 55.3
H -0.590 2.096 0.232 109.3 -184.5 -257.8
H 1.104 2.053 -2.150 33.9 -251.6 151.6
H 3.029 1.312 -0.732 341.0 61.7 -126.1
H 1.983 0.596 0.539 26.8 54.3 -73.0
H -0.233 -1.891 -0.704 -119.8 -61.4 -9.1

Bond to hydrogen, length, relaxed length, force on H away from its neighbour:
C1–H11 1.198 1.087 -230.8
C1–H12 1.104 1.091 -27.6
C1–H13 1.123 1.089 -98.3
C4–H14 1.107 1.088 -68.7
C4–H15 1.307 1.089 -325.6
C5–H16 1.209 1.083 -282.4
C6–H17 1.001 1.081 349.9
C6–H18 1.115 1.084 -87.1
C8–H19 1.107 1.088 -61.4

CC(=O)O/C=C\N(C)CN(C)C

Energy above the relaxed shape: 327.5 kJ/mol

28
positions, forces
C 4.183 -2.021 -0.152 -250.3 -186.9 107.0
C 2.875 -2.186 -0.962 142.3 -148.4 77.9
O 2.854 -2.907 -1.932 -113.4 112.9 42.4
O 1.798 -1.619 -0.275 366.0 -47.4 -45.1
C 0.630 -1.716 -0.869 -293.9 -190.2 -338.7
C -0.485 -1.198 -0.367 -408.3 90.2 -105.0
N -0.817 -0.431 0.741 313.0 130.4 175.2
C 0.373 0.069 1.471 180.6 21.3 122.6
C -1.950 0.505 0.832 374.9 -213.2 -840.3
N -1.639 1.824 0.273 -133.1 -24.9 163.3
C -1.324 1.929 -1.093 -36.7 -839.6 -166.9
C -2.847 2.563 0.467 -1.0 329.7 540.1
H 4.316 -0.967 -0.105 89.2 61.7 46.7
H 3.882 -2.499 0.869 77.7 123.2 -143.2
H 4.958 -2.671 -0.582 -21.3 81.3 -4.5
H 0.505 -2.376 -1.867 66.4 157.9 253.0
H -1.473 -1.330 -0.936 180.2 -31.4 31.5
H 1.031 -0.793 1.779 -110.9 62.3 13.1
H 1.215 0.713 0.990 -192.8 -59.2 -27.4
H 0.072 0.684 2.367 8.4 -88.1 -80.7
H -2.235 0.535 1.739 -192.6 65.8 613.2
H -2.621 -0.081 0.203 -114.0 52.6 -7.9
H -2.228 1.483 -1.765 160.9 55.7 108.3
H -1.309 2.857 -1.343 79.7 567.1 -155.0
H -0.389 1.285 -1.404 -159.2 152.8 66.7
H -3.781 2.254 0.072 -66.6 -85.1 -95.3
H -3.059 2.611 1.726 41.4 -31.9 -314.0
H -2.739 3.676 0.305 13.6 -118.3 -36.9

Bond to hydrogen, length, relaxed length, force on H away from its neighbour:
C1–H13 1.063 1.088 74.4
C1–H14 1.167 1.087 -195.8
C1–H15 1.099 1.085 -61.3
C5–H16 1.203 1.075 -303.4
C6–H17 1.148 1.081 -167.1
C8–H18 1.127 1.084 -108.8
C8–H19 1.164 1.093 -160.9
C8–H20 1.128 1.087 -114.4
C9–H21 0.951 1.091 644.5
C9–H22 1.091 1.101 46.4
C11–H23 1.211 1.102 -200.6
C11–H24 0.961 1.090 589.1
C11–H25 1.177 1.087 -227.7
C12–H26 1.060 1.102 119.0
C12–H27 1.278 1.088 -317.5
C12–H28 1.130 1.087 -109.9